# Torsional profiles, calculated (isolated molecules, the rest relaxed at each angle, atoms numbered as in the SMILES, hydrogens last, ±0.4 kJ/mol)

## CC[C@@H](C)CC#N

C2-C3-C5-C6 angle (degrees)	relative energy (kJ/mol)
-120	19
-60	0
0	21
60	9
120	15
180	2

## COCBr

C1-O2-C3-Br4 angle (degrees)	relative energy (kJ/mol)
-120	18
-60	2
0	31
60	2
120	18
180	20

## [C-]#[N+]CC(=O)OC

C3-C4-O6-C7 angle (degrees)	relative energy (kJ/mol)
-120	37
-60	53
0	37
60	53
120	37
180	0